Calculated forces (±0.2 kcal/mol/Å), one bond to hydrogen stretched or pressed. Atoms in the order of the SMILES, hydrogens last

| molecule | bond | relaxed length (Å) | length (Å) | force on H, away from its neighbour (kcal/mol/Å) | energy above the relaxed shape (kcal/mol) |
| --- | --- | --- | --- | --- | --- |
| C/C(=C\CC#N)c1ccc(C#N)cc1 | C3–H18 | 1.081 | 1.191 | -64.2 | 3.9 |
| COc1ccc(C(=O)/C=C\[C@@H](O)CN)cc1 | N14–H29 | 1.012 | 0.931 | 106.2 | 3.9 |
| C=CCC(=O)CC=O | C1–H9 | 1.083 | 1.408 | -109.3 | 24.0 |
| C=C(C)[C@H]1C=C[C@@H](Br)C=C1 | C6–H18 | 1.082 | 1.406 | -108.9 | 23.8 |
| CC(=O)[C@@H]1CC[C@H](CC#N)C1 | C5–H16 | 1.091 | 1.004 | 84.4 | 3.4 |
| CC(=O)OCC(=O)/C=C(\O)C(F)F | C1–H14 | 1.088 | 1.198 | -62.3 | 3.8 |
| CC(=O)NCOC(=N)CCc1ccccc1 | C9–H25 | 1.092 | 1.200 | -59.6 | 3.6 |